Heats of reaction, calculated (isolated molecules, 298.15 K, ±3 kJ/mol)

reaction: type | ΔH (kJ/mol) | ΔG (kJ/mol)
OCc1nc(NO)c[nH]1 + chlorine, ClCl ⇌ ONc1c[nH]c(C(O)Cl)n1 + hydrogen chloride, Cl: chlorination of a saturated carbon | -139.3 | -134.0
OCc1nc[nH]n1 + chlorine, ClCl ⇌ OC(Cl)c1nc[nH]n1 + hydrogen chloride, Cl: chlorination of a saturated carbon | -134.6 | -131.3
OCc1ncc(Cl)s1 + chlorine, ClCl ⇌ OC(Cl)c1ncc(Cl)s1 + hydrogen chloride, Cl: chlorination of a saturated carbon | -133.4 | -129.5